Proton affinities of O=C(O)c1cocc1Br (calculated, isolated molecules, 298.15 K, ±2 kJ/mol)

| ion formed | atom | proton affinity (kJ/mol) |
| --- | --- | --- |
| OC(=[OH+])c1cocc1Br | O | 832 |